Computed conformers (gas phase, atoms numbered as in the SMILES, hydrogens last, ±0.1 kcal/mol)

O=C(C[C@@H]1CCC[C@@H]2NSC[C@H]2NC1)[C@@H]1CCC[C@H]2CC[C@@H]21:

| conformer | shape | ΔE (kcal/mol) |
| --- | --- | --- |
| 1 | O1-C2-C3-C4 13°; C2-C3-C4-C5 -168°; O1-C2-C15-C16 28°; C2 on C15 axial; C20 on C19 equatorial; C21 on C22 equatorial | 0.00 |
| 2 | O1-C2-C3-C4 -72°; C2-C3-C4-C5 -58°; O1-C2-C15-C16 19° | 1.67 |
| 3 | O1-C2-C3-C4 5°; C2-C3-C4-C5 -166°; O1-C2-C15-C16 80°; C2 on C15 axial; C20 on C19 equatorial; C21 on C22 equatorial | 1.67 |
| 4 | O1-C2-C3-C4 -131°; C2-C3-C4-C5 45°; O1-C2-C15-C16 22°; C2 on C15 axial; C20 on C19 equatorial; C21 on C22 equatorial | 3.33 |
| 5 | O1-C2-C3-C4 95°; C2-C3-C4-C5 -68°; O1-C2-C15-C16 -162°; C2 on C15 axial; C20 on C19 equatorial; C21 on C22 equatorial | 4.03 |

O=C(C[C@@H]1CCC[C@@H]2NSC[C@H]2NC1)[C@H]1CCC[C@H]2CC[C@H]21:

| conformer | shape | ΔE (kcal/mol) |
| --- | --- | --- |
| 1 | O1-C2-C3-C4 6°; C2-C3-C4-C5 -164°; O1-C2-C15-C16 -21° | 0.00 |
| 2 | O1-C2-C3-C4 13°; C2-C3-C4-C5 -167°; O1-C2-C15-C16 148°; C2 on C15 equatorial; C20 on C19 axial; C21 on C22 axial | 0.74 |
| 3 | O1-C2-C3-C4 75°; C2-C3-C4-C5 58°; O1-C2-C15-C16 -20° | 1.10 |
| 4 | O1-C2-C3-C4 9°; C2-C3-C4-C5 -165°; O1-C2-C15-C16 -21° | 1.57 |
| 5 | O1-C2-C3-C4 -12°; C2-C3-C4-C5 69°; O1-C2-C15-C16 99°; C2 on C15 equatorial; C20 on C19 axial; C21 on C22 axial | 2.81 |

CC(=O)N[C@@H]1CCc2ccccc2[C@@H]1CN:

| conformer | shape | ΔE (kcal/mol) |
| --- | --- | --- |
| 1 | C1-C2-N4-C5 -174°; C2-N4-C5-C6 -76°; C13-C14-C15-N16 -50°; C14-C15-N16-H33 -176°; hydrogen bond N4-H···N16 2.01 Å | 0.00 |
| 2 | C1-C2-N4-C5 -178°; C2-N4-C5-C6 -78°; C13-C14-C15-N16 163°; C14-C15-N16-H33 174°; hydrogen bond N4-H···N16 2.01 Å | 0.01 |
| 3 | C1-C2-N4-C5 -178°; C2-N4-C5-C6 -135°; C13-C14-C15-N16 177°; C14-C15-N16-H33 -163°; hydrogen bond N16-H···O3 2.12 Å | 0.87 |
| 4 | C1-C2-N4-C5 172°; C2-N4-C5-C6 -100°; C13-C14-C15-N16 -75°; C14-C15-N16-H33 60° | 2.34 |
| 5 | C1-C2-N4-C5 176°; C2-N4-C5-C6 -83°; C13-C14-C15-N16 81°; C14-C15-N16-H33 180° | 3.54 |

CC(=O)N[C@@H]1CCc2ccccc2[C@H]1CN:

| conformer | shape | ΔE (kcal/mol) |
| --- | --- | --- |
| 1 | C1-C2-N4-C5 179°; C2-N4-C5-C6 -136°; C13-C14-C15-N16 67°; C14-C15-N16-H33 91°; hydrogen bond N16-H···O3 2.22 Å | 0.00 |
| 2 | C1-C2-N4-C5 -173°; C2-N4-C5-C6 -73°; C13-C14-C15-N16 -150°; C14-C15-N16-H33 73°; hydrogen bond N4-H···N16 2.09 Å | 0.51 |
| 3 | C1-C2-N4-C5 179°; C2-N4-C5-C6 -158°; C13-C14-C15-N16 61°; C14-C15-N16-H33 -75° | 1.18 |
| 4 | C1-C2-N4-C5 177°; C2-N4-C5-C6 63°; C13-C14-C15-N16 61°; C14-C15-N16-H33 177° | 1.30 |
| 5 | C1-C2-N4-C5 4°; C2-N4-C5-C6 -123°; C13-C14-C15-N16 60°; C14-C15-N16-H33 -66° | 1.62 |

NC(=O)[C@@H]1CC[C@@H](/C=C(\CCO)CCc2ncns2)C1:

| conformer | shape | ΔE (kcal/mol) |
| --- | --- | --- |
| 1 | H21-N1-C2-O3 12°; N1-C2-C4-C5 -156°; C6-C7-C8-C9 -173°; C8-C9-C10-C11 100°; C9-C10-C11-O12 -62° | 0.00 |
| 2 | H21-N1-C2-O3 -3°; N1-C2-C4-C5 -89°; C6-C7-C8-C9 -124°; C8-C9-C10-C11 94°; C9-C10-C11-O12 -61° | 0.49 |
| 3 | H21-N1-C2-O3 170°; N1-C2-C4-C5 -150°; C6-C7-C8-C9 -126°; C8-C9-C10-C11 95°; C9-C10-C11-O12 -67° | 0.89 |
| 4 | H21-N1-C2-O3 1°; N1-C2-C4-C5 -134°; C6-C7-C8-C9 -117°; C8-C9-C10-C11 -129°; C9-C10-C11-O12 -77° | 1.60 |

NC(=O)[C@@H]1CC[C@H](/C=C(\CCO)CCc2ncns2)C1:

| conformer | shape | ΔE (kcal/mol) |
| --- | --- | --- |
| 1 | H21-N1-C2-O3 3°; N1-C2-C4-C5 -156°; C6-C7-C8-C9 136°; C8-C9-C10-C11 71°; C9-C10-C11-O12 52° | 0.00 |
| 2 | H21-N1-C2-O3 180°; N1-C2-C4-C5 -101°; C6-C7-C8-C9 126°; C8-C9-C10-C11 -94°; C9-C10-C11-O12 62° | 0.02 |
| 3 | H21-N1-C2-O3 175°; N1-C2-C4-C5 -120°; C6-C7-C8-C9 121°; C8-C9-C10-C11 94°; C9-C10-C11-O12 -62° | 0.05 |
| 4 | H21-N1-C2-O3 1°; N1-C2-C4-C5 -125°; C6-C7-C8-C9 114°; C8-C9-C10-C11 89°; C9-C10-C11-O12 64° | 1.86 |
| 5 | H21-N1-C2-O3 -176°; N1-C2-C4-C5 -150°; C6-C7-C8-C9 166°; C8-C9-C10-C11 -96°; C9-C10-C11-O12 -174° | 2.27 |